# Computed conformers of COCc1c[nH]c(=O)nc1N (gas phase, atoms numbered as in the SMILES, hydrogens last, machine-learned potential, ±0.1 kcal/mol)

| conformer | shape | energy above the lowest (kcal/mol) |
| --- | --- | --- |
| 1 | C1-O2-C3-C4 -68°; O2-C3-C4-C5 126°; N9-C10-N11-H19 -158°; hydrogen bond N11-H···O2 2.14 Å | 0.00 |
| 2 | C1-O2-C3-C4 180°; O2-C3-C4-C5 124°; N9-C10-N11-H19 -10°; hydrogen bond N11-H···O2 2.14 Å | 0.67 |
| 3 | C1-O2-C3-C4 -176°; O2-C3-C4-C5 2°; N9-C10-N11-H19 -12° | 3.35 |
| 4 | C1-O2-C3-C4 81°; O2-C3-C4-C5 17°; N9-C10-N11-H19 160° | 4.30 |
| 5 | C1-O2-C3-C4 -83°; O2-C3-C4-C5 -12°; N9-C10-N11-H19 -11° | 4.32 |